Calculated positions (bohr), relaxed molecules. Atoms in no particular order

| atom | x (bohr) | y (bohr) | z (bohr) |
| --- | --- | --- | --- |
| H1 | -1.744 | 6.175 | 0.398 |
| H2 | 5.315 | -3.420 | -1.675 |
| F3 | -4.415 | 6.817 | 4.204 |
| H4 | 8.158 | -3.252 | 1.871 |
| H5 | 3.276 | -0.112 | 2.596 |
| C6 | -3.578 | 0.355 | 2.359 |
| H7 | -1.641 | -5.734 | -5.319 |
| C8 | -3.509 | 2.974 | 2.158 |
| C9 | -1.915 | -1.104 | 0.951 |
| F10 | -7.473 | 4.981 | 2.262 |
| H11 | 2.221 | -0.486 | -3.852 |
| C12 | -2.000 | -1.826 | -6.046 |
| F13 | -6.084 | 3.440 | 5.756 |
| C14 | -1.077 | -3.832 | -4.835 |
| H15 | 8.047 | -0.310 | 3.448 |
| C16 | -5.365 | 4.552 | 3.603 |
| C17 | -1.791 | 4.139 | 0.549 |
| H18 | -1.954 | -3.142 | 1.096 |
| C19 | -0.138 | 2.664 | -0.860 |
| C20 | -0.191 | 0.042 | -0.671 |
| C21 | 1.677 | -1.529 | -2.145 |
| H22 | -1.527 | 0.100 | -5.582 |
| H23 | -4.917 | -0.534 | 3.618 |
| H24 | 6.546 | -2.946 | 4.780 |
| C25 | 4.023 | -2.176 | -0.683 |
| H26 | -3.326 | -2.152 | -7.560 |
| C27 | 4.590 | -1.348 | 1.624 |
| O28 | 0.624 | -3.891 | -2.914 |
| C29 | 6.970 | -2.008 | 2.995 |
| H30 | 1.199 | 3.562 | -2.123 |

Bonds of each atom but hydrogen, with their lengths:
F3: C16 2.529
C6: C8 2.628, C9 2.622, H23 2.042
C8: C6 2.628, C16 2.832, C17 2.626
C9: C6 2.622, H18 2.044, C20 2.630
F10: C16 2.535
C12: C14 2.518, H22 2.037, H26 2.039
F13: C16 2.528
C14: H7 2.042, C12 2.518, O28 2.567
C16: F3 2.529, C8 2.832, F10 2.535, F13 2.528
C17: H1 2.042, C8 2.626, C19 2.626
C19: C17 2.626, C20 2.629, H30 2.047
C20: C9 2.630, C19 2.629, C21 2.851
C21: H11 2.073, C20 2.851, C25 2.839, O28 2.698
C25: H2 2.050, C21 2.839, C27 2.516
C27: H5 2.049, C25 2.516, C29 2.825
O28: C14 2.567, C21 2.698
C29: H4 2.055, H15 2.061, H24 2.061, C27 2.825

Double bonds: C12=C14, C25=C27
Aromatic bonds: C6:C8, C6:C9, C8:C17, C9:C20, C17:C19, C19:C20

SMILES: C=CO[C@H](/C=C/C)c1ccc(C(F)(F)F)cc1

Atoms in the order of the SMILES: C12, C14, O28, C21, C25, C27, C29, C20, C9, C6, C8, C16, F10, F13, F3, C17, C19

| atom | x (bohr) | y (bohr) | z (bohr) |
| --- | --- | --- | --- |
| S1 | -3.195 | 0.997 | -9.181 |
| H2 | 0.190 | 2.186 | -11.994 |
| H3 | 2.342 | 3.283 | 11.588 |
| C4 | -1.955 | 0.561 | 5.160 |
| H5 | 3.268 | 0.219 | 10.570 |
| C6 | 2.692 | 2.100 | 9.950 |
| C7 | -1.453 | 2.510 | -6.713 |
| H8 | -2.812 | 3.384 | -5.448 |
| H9 | -0.178 | 3.912 | -7.503 |
| O10 | 0.143 | 0.815 | -5.341 |
| C11 | -1.048 | -0.504 | -3.537 |
| H12 | 0.813 | -0.746 | -10.453 |
| O13 | -3.212 | -0.223 | -2.903 |
| C14 | 2.149 | -2.075 | 3.266 |
| C15 | -0.348 | -3.593 | -0.455 |
| H16 | -3.962 | -0.822 | 1.937 |
| H17 | 4.190 | 2.932 | 8.805 |
| C18 | -0.130 | -2.144 | 1.965 |
| C19 | 0.348 | 0.618 | 6.448 |
| O20 | 0.384 | 2.009 | 8.604 |
| H21 | 0.852 | -5.257 | -0.434 |
| C22 | -0.627 | 0.416 | -11.341 |
| O23 | 0.590 | -2.151 | -2.586 |
| H24 | 4.210 | -0.695 | 6.463 |
| H25 | -2.292 | -4.136 | -0.834 |
| H26 | -1.412 | -0.594 | -12.948 |
| C27 | 2.414 | -0.706 | 5.499 |
| H28 | 3.759 | -3.105 | 2.538 |
| H29 | -3.531 | 1.603 | 5.932 |
| C30 | -2.185 | -0.804 | 2.944 |

Bonds of each atom but hydrogen, with their lengths:
S1: C7 3.379, C22 3.406
C4: C19 2.639, H29 2.041, C30 2.613
C6: H3 2.051, H5 2.063, H17 2.061, O20 2.673
C7: S1 3.379, H8 2.052, H9 2.053, O10 2.702
O10: C7 2.702, C11 2.532
C11: O10 2.532, O13 2.272, O23 2.510
O13: C11 2.272
C14: C18 2.625, C27 2.633, H28 2.045
C15: C18 2.829, H21 2.052, O23 2.739, H25 2.054
C18: C14 2.625, C15 2.829, C30 2.641
C19: C4 2.639, O20 2.566, C27 2.631
O20: C6 2.673, C19 2.566
C22: S1 3.406, H2 2.056, H12 2.052, H26 2.054
O23: C11 2.510, C15 2.739
C27: C14 2.633, C19 2.631, H24 2.038
C30: C4 2.613, H16 2.043, C18 2.641

Double bond: C11=O13
Aromatic bonds: C4:C19, C4:C30, C14:C18, C14:C27, C18:C30, C19:C27

SMILES: COc1ccc(COC(=O)OCSC)cc1

Atoms in the order of the SMILES: C6, O20, C19, C27, C14, C18, C15, O23, C11, O13, O10, C7, S1, C22, C30, C4